# Isomers (computed, gas phase, 298.15 K)

## C14H18N6O2S2 (±1 kcal/mol)

{"isomer": "CN(C)[C@@]1(/C=C(\\c2ccncn2)S(N)(=O)=O)CCc2nsnc2C1", "relative_enthalpy_kcal_per_mol": 0.0}
{"isomer": "CC(C)(Sc1c[nH]nn1)c1nnc2c(n1)[C@@H](C(=O)OCS)CCC2", "relative_enthalpy_kcal_per_mol": 3.2}

## C12H22N2S2 (±0.3 kcal/mol)

{"isomer": "C1C[C@@H](NC[C@@H]2CS[C@@H]3CSCC[C@@H]23)CN1", "relative_enthalpy_kcal_per_mol": 0.0}
{"isomer": "C1C[C@@H](NC[C@H]2CS[C@@H]3CSCC[C@@H]23)CN1", "relative_enthalpy_kcal_per_mol": 0.6}
{"isomer": "C1C[C@@H](NC[C@@H]2CS[C@H]3CSCC[C@@H]23)CN1", "relative_enthalpy_kcal_per_mol": 1.6}
{"isomer": "C1C[C@@H](NC[C@@H]2CS[C@@H]3CSCC[C@H]23)CN1", "relative_enthalpy_kcal_per_mol": 3.1}

## C9H13NO (±0.5 kcal/mol)

{"isomer": "CCc1cccc(CN)c1O", "relative_enthalpy_kcal_per_mol": 0.0}
{"isomer": "C=C[C@@H]1CCC=C[C@H]1C(N)=O", "relative_enthalpy_kcal_per_mol": 14.5}
{"isomer": "CN(C)[C@@H](O)c1ccccc1", "relative_enthalpy_kcal_per_mol": 17.1}
{"isomer": "COCNCc1ccccc1", "relative_enthalpy_kcal_per_mol": 23.7}
{"isomer": "C#C[C@H]1CC[C@H](C(N)=O)CC1", "relative_enthalpy_kcal_per_mol": 25.4}
{"isomer": "C#C[C@@H]1CN(C2CC2)CCO1", "relative_enthalpy_kcal_per_mol": 85.7}

## C12H14ClNO (±0.7 kcal/mol)

{"isomer": "C=C(C)CC(=O)NCc1ccc(Cl)cc1", "relative_enthalpy_kcal_per_mol": 0.0}
{"isomer": "C=CCCNC(=O)Cc1ccc(Cl)cc1", "relative_enthalpy_kcal_per_mol": 2.5}
{"isomer": "COC[C@@H](Cl)CCc1ccc(C#N)cc1", "relative_enthalpy_kcal_per_mol": 14.3}
{"isomer": "C=C[C@@H](CCl)O/C=C\\c1ccc(N)cc1", "relative_enthalpy_kcal_per_mol": 31.9}

## C4H5N3O2 (±0.4 kcal/mol)

{"isomer": "Cn1cnc(C(=O)O)n1", "relative_enthalpy_kcal_per_mol": 0.0}
{"isomer": "NC(=O)c1cc(O)[nH]n1", "relative_enthalpy_kcal_per_mol": 0.2}
{"isomer": "COC(=O)n1cncn1", "relative_enthalpy_kcal_per_mol": 9.5}
{"isomer": "NC(=O)c1cc(N)on1", "relative_enthalpy_kcal_per_mol": 17.0}
{"isomer": "O/N=C/c1cc(O)[nH]n1", "relative_enthalpy_kcal_per_mol": 52.3}
{"isomer": "N#C/C=N\\OC(=O)CN", "relative_enthalpy_kcal_per_mol": 52.4}
{"isomer": "[N-]=[N+]=NC(=O)C[C@@H]1CO1", "relative_enthalpy_kcal_per_mol": 64.7}
{"isomer": "N#CCC/N=C/[N+](=O)[O-]", "relative_enthalpy_kcal_per_mol": 88.7}

## C9H11Br (±0.2 kcal/mol)

{"isomer": "C=C(C)/C=C/C=C/C=C\\Br", "relative_enthalpy_kcal_per_mol": 0.0}
{"isomer": "C=C(C)/C=C/C=C/C=C/Br", "relative_enthalpy_kcal_per_mol": 0.6}
{"isomer": "C=C(C)/C=C/C=C\\C=C/Br", "relative_enthalpy_kcal_per_mol": 1.6}
{"isomer": "C=C(C)/C=C/C=C\\C=C\\Br", "relative_enthalpy_kcal_per_mol": 1.9}